**Conformers, calculated (gas phase, atoms numbered as in the SMILES, hydrogens last, ±0.1 kcal/mol)**

CC(C)(C)[C@@H]1CN(CO[C@@H]2CCC[C@@H](F)SC2)N[C@@H](N)[C@@H]2CC[C@@H]21

conformer,shape,ΔE (kcal/mol)
1,C1-C2-C5-C6 172°; C6-N7-C8-O9 -67°; N7-C8-O9-C10 -115°; C8-O9-C10-C11 -82°; N18-C19-N20-H51 -54°,0.00
2,C1-C2-C5-C6 -70°; C6-N7-C8-O9 -64°; N7-C8-O9-C10 -149°; C8-O9-C10-C11 -159°; N18-C19-N20-H51 -53°,0.14
3,C1-C2-C5-C6 51°; C6-N7-C8-O9 61°; N7-C8-O9-C10 68°; C8-O9-C10-C11 -154°; N18-C19-N20-H51 -180°,2.12
4,C1-C2-C5-C6 173°; C6-N7-C8-O9 70°; N7-C8-O9-C10 72°; C8-O9-C10-C11 -108°; N18-C19-N20-H51 -50°,2.32
5,C1-C2-C5-C6 172°; C6-N7-C8-O9 62°; N7-C8-O9-C10 -108°; C8-O9-C10-C11 -87°; N18-C19-N20-H51 -179°,4.56

CC(C)(C)[C@@H]1CN(CO[C@@H]2CCC[C@H](F)SC2)N[C@H](N)[C@@H]2CC[C@H]21

conformer,shape,ΔE (kcal/mol)
1,C1-C2-C5-C6 76°; C6-N7-C8-O9 179°; N7-C8-O9-C10 -65°; C8-O9-C10-C11 -82°; N18-C19-N20-H51 177°,0.00
2,C1-C2-C5-C6 -46°; C6-N7-C8-O9 177°; N7-C8-O9-C10 -80°; C8-O9-C10-C11 -149°; N18-C19-N20-H51 176°,0.52
3,C1-C2-C5-C6 -163°; C6-N7-C8-O9 68°; N7-C8-O9-C10 70°; C8-O9-C10-C11 -149°; N18-C19-N20-H51 177°,1.87
4,C1-C2-C5-C6 -163°; C6-N7-C8-O9 170°; N7-C8-O9-C10 105°; C8-O9-C10-C11 -151°; N18-C19-N20-H51 178°,1.97
5,C1-C2-C5-C6 -164°; C6-N7-C8-O9 176°; N7-C8-O9-C10 -84°; C8-O9-C10-C11 59°; N18-C19-N20-H51 -47°,2.83

N#CCN1CC1

conformer,shape,ΔE (kcal/mol)
1,C2-C3-N4-C5 -35°,0.00
2,C2-C3-N4-C5 -152°,1.13

COC(=O)c1ccc(Br)nn1

conformer,shape,ΔE (kcal/mol)
1,C1-O2-C3-O4 0°; O2-C3-C5-C6 -180°,0.00
2,C1-O2-C3-O4 0°; O2-C3-C5-C6 0°,1.82
3,C1-O2-C3-O4 167°; O2-C3-C5-C6 153°,7.25